Vibrations (calculated, isolated molecules, harmonic)

O=C(O)C/C=C\C(=O)OCc1ccncc1, C11H11NO4:

Vibrational wavenumbers, cm⁻¹: 11, 20, 32, 46, 75, 91, 101, 170, 199, 240, 266, 341, 375, 383, 401, 461, 492, 500, 550, 620, 638, 657, 678, 687, 741, 758, 812, 832, 868, 882, 888, 940, 948, 981, 1004, 1008, 1011, 1027, 1029, 1073, 1092, 1109, 1163, 1210, 1222, 1238, 1248, 1254, 1259, 1296, 1306, 1372, 1397, 1410, 1424, 1446, 1460, 1496, 1532, 1615, 1650, 1698, 1766, 1820, 3067, 3087, 3099, 3148, 3173, 3176, 3184, 3192, 3208, 3214, 3773
Zero-point energy: 548.1 kJ/mol
Entropy at 298.15 K (vibrations below 60 cm^-1 counted as 60): 517.9 J/(mol K)
Rotational constants (GHz): 1.036, 0.215, 0.196

CC(C)(C)Cc1ncc(CN)nn1, C9H16N4:

Vibrational wavenumbers, cm⁻¹: 22, 34, 57, 78, 151, 202, 222, 246, 263, 273, 288, 299, 339, 376, 383, 392, 411, 426, 498, 508, 642, 660, 741, 782, 834, 862, 874, 911, 935, 953, 956, 963, 971, 988, 1054, 1058, 1064, 1077, 1097, 1158, 1179, 1239, 1260, 1277, 1299, 1308, 1320, 1360, 1377, 1403, 1408, 1417, 1433, 1456, 1482, 1484, 1487, 1490, 1511, 1512, 1512, 1520, 1563, 1613, 1664, 3024, 3028, 3032, 3032, 3051, 3079, 3101, 3102, 3103, 3108, 3110, 3113, 3116, 3184, 3508, 3596
Zero-point energy: 657.4 kJ/mol
Entropy at 298.15 K (vibrations below 60 cm^-1 counted as 60): 483.4 J/(mol K)
Rotational constants (GHz): 1.968, 0.394, 0.381